**Calculated deprotonation enthalpies (isolated molecules, 298.15 K, ±1.9 kJ/mol)**

C#CCC(=C=O)CN

| ion formed | atom | deprotonation enthalpy (kJ/mol) |
| --- | --- | --- |
| [C-]#CCC(=C=O)CN | C | 1544.7 |
| C#CCC(=C=O)C[NH-] | N | 1588.6 |

C#CCC(C)=C=O

| ion formed | atom | deprotonation enthalpy (kJ/mol) |
| --- | --- | --- |
| [C-]#CCC(C)=C=O | C | 1565.8 |

C#CCCC=C=O

| ion formed | atom | deprotonation enthalpy (kJ/mol) |
| --- | --- | --- |
| [C-]#CCCC=C=O | C | 1567.8 |

CC#CCC(N)=C=O

| ion formed | atom | deprotonation enthalpy (kJ/mol) |
| --- | --- | --- |
| CC#CCC([NH-])=C=O | N | 1546.0 |